Calculated tautomers (gas phase, 298.15 K, ±0.4 kcal/mol)

tautomer A: tautomer B | ΔH (A to B) (kcal/mol) | ΔG (A to B) (kcal/mol)
- O=C1C=CC=CC1CO: O=C1CC=CC=C1CO | -1.5 | -2.0
- O=C1C=CC=CC1CO: OCc1ccccc1O | -19.9 | -19.3